A molecule relaxed and distorted: calculated positions (Å); atoms in the order of the SMILES, hydrogens last

O=CC1=C[C@@H]1C(F)F

1.363 eV higher:
12
positions
O -1.834 -0.887 1.922
C -1.778 -0.560 0.864
C -0.928 0.080 -0.014
C -0.522 0.597 -1.135
C 0.433 0.693 0.019
C 1.657 -0.176 0.052
F 1.440 -1.331 -0.626
F 2.687 0.466 -0.565
H -2.868 -0.875 0.189
H -0.679 0.831 -2.171
H 0.586 1.647 0.515
H 1.984 -0.432 1.060

Relaxed:
12
positions
O -1.834 -0.887 1.922
C -1.959 -0.614 0.751
C -0.928 0.080 -0.014
C -0.522 0.597 -1.135
C 0.433 0.693 0.019
C 1.657 -0.176 0.052
F 1.440 -1.331 -0.626
F 2.687 0.466 -0.565
H -2.868 -0.875 0.189
H -0.679 0.831 -2.171
H 0.586 1.647 0.515
H 1.984 -0.432 1.060